# Enthalpies of isomers (computed, isolated molecules, 298.15 K)

## C8H15N (±1.7 kJ/mol)

isomer	enthalpy above the lowest of these (kJ/mol)
CC(C)(C)C#CCCN	149.8
C[C@H](CC#N)C(C)(C)C	1.8
C[C@H](C#N)CC(C)(C)C	0.0

## C7H9N (±0.8 kJ/mol)

isomer	enthalpy above the lowest of these (kJ/mol)
C=C(C)/C=C(/C)C#N	0.0
C=C(C)/C=C(\C)C#N	9.5

## C6H7F2NO (±0.8 kJ/mol)

isomer	enthalpy above the lowest of these (kJ/mol)
N#CC/C=C(/O)CC(F)F	7.3
N#CC/C=C(\O)CC(F)F	0.0

## C8H11NO4 (±2 kJ/mol)

isomer	enthalpy above the lowest of these (kJ/mol)
C=CO[C@H](/C=C/C(=O)OC)C(N)=O	147.4
CC(=O)ON1CC[C@H](C=O)CC1=O	169.3
CC(=O)N[C@H]1C[C@@H](C(C)=O)OC1=O	0.0

## C15H26N2O2S (±1.3 kJ/mol)

isomer	enthalpy above the lowest of these (kJ/mol)
COC(=O)[C@H]1CCCC[C@H]2N[C@H]3N[C@H](C(C)C)S[C@@H]3[C@H]21	33.6
COC(=O)[C@H]1CCCC[C@H]2N[C@H]3N[C@H](C(C)C)S[C@H]3[C@H]21	8.1
COC(=O)[C@H]1CCCC[C@H]2N[C@H]3N[C@H](C(C)C)S[C@@H]3[C@@H]21	43.5
COC(=O)[C@H]1CCCC[C@H]2N[C@H]3N[C@@H](C(C)C)S[C@H]3[C@H]21	0.0

## C7H9NO (±0.8 kJ/mol)

isomer	enthalpy above the lowest of these (kJ/mol)
CC#C/C=C/C=N/CO	0.0
CC#C/C=C\C=N\CO	0.4

## C15H16O (±1.1 kJ/mol)

isomer	enthalpy above the lowest of these (kJ/mol)
CC(=O)C/C=C/C=C/C=C\c1ccccc1	9.9
CC(=O)C/C=C/C=C\C=C/c1ccccc1	16.6
CC(=O)C/C=C/C=C\C=C\c1ccccc1	6.2
CC(=O)C/C=C/C=C/C=C/c1ccccc1	0.0

## C9H7FN2 (±0.9 kJ/mol)

isomer	enthalpy above the lowest of these (kJ/mol)
N#C/C=N\Cc1ccc(F)cc1	0.0
N#C/C=N/Cc1ccc(F)cc1	2.4